Reaction thermochemistry (computed, gas phase, 298.15 K, ±0.8 kcal/mol)

reaction: type; reaction enthalpy (kcal/mol); Gibbs energy of reaction (kcal/mol)
CCC(C(=O)NCC(F)(F)F)C(=O)OC + O = CCC(C(=O)O)C(=O)NCC(F)(F)F + CO: hydrolysis of the C(=O)-O bond; 5.6; 4.1